**Calculated isomers of C8H14O2 (isolated molecules, 298.15 K, ±0.8 kJ/mol)**

isomer	ΔH relative to the lowest isomer listed (kJ/mol)
C=C(CC)CO/C=C/OC	0.8
C=C(CC)CO/C=C\OC	0.0